**Computed bond dissociation enthalpies (gas phase, 298.15 K, ±0.02 eV)**

**C#CCC(O)CCC**

{"bond": "C-C", "radicals_formed": "C#C[CH2] + CCC[CH]O", "bond_dissociation_enthalpy_ev": 3.355}
{"bond": "C-C", "radicals_formed": "C#CC[CH]O + [CH2]CC", "bond_dissociation_enthalpy_ev": 3.801}
{"bond": "C-C", "radicals_formed": "C#CCC(O)C[CH2] + [CH3]", "bond_dissociation_enthalpy_ev": 3.876}
{"bond": "C-C", "radicals_formed": "C#CCC([CH2])O + [CH2]C", "bond_dissociation_enthalpy_ev": 3.900}
{"bond": "C-H", "radicals_formed": "C#C[CH]C(O)CCC + [H]", "bond_dissociation_enthalpy_ev": 3.960}
{"bond": "C-H", "radicals_formed": "C#CC[C](O)CCC + [H]", "bond_dissociation_enthalpy_ev": 4.115}
{"bond": "C-O", "radicals_formed": "C#CC[CH]CCC + [OH]", "bond_dissociation_enthalpy_ev": 4.253}
{"bond": "C-H", "radicals_formed": "C#CCC(O)C[CH]C + [H]", "bond_dissociation_enthalpy_ev": 4.279}
{"bond": "C-H", "radicals_formed": "C#CCC(O)[CH]CC + [H]", "bond_dissociation_enthalpy_ev": 4.359}
{"bond": "C-H", "radicals_formed": "C#CCC(O)CC[CH2] + [H]", "bond_dissociation_enthalpy_ev": 4.397}
{"bond": "O-H", "radicals_formed": "C#CCC([O])CCC + [H]", "bond_dissociation_enthalpy_ev": 4.661}
{"bond": "C-C", "radicals_formed": "[C]#C + [CH2]C(O)CCC", "bond_dissociation_enthalpy_ev": 5.510}
{"bond": "C-H", "radicals_formed": "[C]#CCC(O)CCC + [H]", "bond_dissociation_enthalpy_ev": 5.770}

**C#CCSCN(C)C**

{"bond": "C-S", "radicals_formed": "C#C[CH2] + CN(C)C[S]", "bond_dissociation_enthalpy_ev": 2.649}
{"bond": "C-S", "radicals_formed": "C#CC[S] + [CH2]N(C)C", "bond_dissociation_enthalpy_ev": 2.981}
{"bond": "C-N", "radicals_formed": "C#CCS[CH2] + C[N]C", "bond_dissociation_enthalpy_ev": 3.234}
{"bond": "C-N", "radicals_formed": "C#CCSC[N]C + [CH3]", "bond_dissociation_enthalpy_ev": 3.448}
{"bond": "C-H", "radicals_formed": "C#C[CH]SCN(C)C + [H]", "bond_dissociation_enthalpy_ev": 3.575}
{"bond": "C-H", "radicals_formed": "C#CCS[CH]N(C)C + [H]", "bond_dissociation_enthalpy_ev": 3.864}
{"bond": "C-H", "radicals_formed": "C#CCSCN([CH2])C + [H]", "bond_dissociation_enthalpy_ev": 4.019}
{"bond": "C-C", "radicals_formed": "[C]#C + [CH2]SCN(C)C", "bond_dissociation_enthalpy_ev": 5.054}
{"bond": "C-H", "radicals_formed": "[C]#CCSCN(C)C + [H]", "bond_dissociation_enthalpy_ev": 5.766}